Vibrations, computed (gas phase, harmonic)

C[C@H](CF)[C@]1(C=O)CC[C@@H](OCS(N)(=O)=O)C1, C10H18FNO4S

Harmonic vibrations (cm^-1): 28, 56, 67, 92, 112, 119, 144, 156, 185, 193, 200, 226, 252, 260, 293, 295, 316, 336, 357, 381, 410, 425, 437, 486, 509, 519, 547, 552, 612, 652, 742, 763, 790, 824, 853, 881, 916, 923, 935, 949, 959, 978, 984, 1019, 1043, 1058, 1083, 1089, 1098, 1128, 1142, 1152, 1173, 1188, 1200, 1227, 1236, 1268, 1282, 1298, 1308, 1314, 1331, 1340, 1354, 1364, 1382, 1387, 1409, 1420, 1425, 1433, 1471, 1479, 1488, 1505, 1508, 1514, 1523, 1590, 1759, 2945, 3027, 3043, 3045, 3049, 3051, 3057, 3064, 3071, 3104, 3118, 3121, 3126, 3131, 3137, 3142, 3494, 3648
Zero-point energy: 181.7 kcal/mol
Entropy at 298.15 K (vibrations below 60 cm^-1 counted as 60): 558.1 J/(mol K)
Rotational constants (GHz): 0.881, 0.258, 0.246

C[C@H](CF)[C@@]1(C=O)CC[C@H](OCS(N)(=O)=O)C1, C10H18FNO4S

Harmonic vibrations (cm^-1): 44, 52, 53, 77, 100, 107, 131, 137, 172, 198, 205, 225, 252, 267, 277, 313, 328, 359, 378, 401, 409, 455, 460, 479, 489, 519, 537, 573, 640, 658, 710, 768, 797, 824, 864, 867, 904, 914, 937, 958, 965, 978, 998, 1012, 1040, 1065, 1080, 1093, 1098, 1118, 1136, 1164, 1173, 1197, 1204, 1219, 1234, 1269, 1281, 1296, 1302, 1319, 1330, 1340, 1346, 1361, 1379, 1403, 1415, 1419, 1424, 1432, 1468, 1479, 1490, 1506, 1508, 1514, 1525, 1607, 1761, 2943, 3030, 3033, 3042, 3047, 3048, 3058, 3063, 3094, 3105, 3114, 3115, 3126, 3127, 3140, 3155, 3480, 3635
Zero-point energy: 181.8 kcal/mol
Entropy at 298.15 K (vibrations below 60 cm^-1 counted as 60): 562.6 J/(mol K)
Rotational constants (GHz): 0.892, 0.248, 0.228

Cc1nc(NC(=O)n2cccn2)sc1N/C=N\C1CCCCC1, C15H20N6OS

Harmonic vibrations (cm^-1): 11, 21, 25, 53, 57, 60, 84, 100, 122, 126, 132, 167, 188, 199, 212, 245, 256, 274, 300, 313, 335, 361, 391, 419, 442, 457, 473, 526, 530, 561, 593, 606, 615, 643, 652, 658, 660, 691, 718, 756, 782, 791, 813, 846, 851, 881, 883, 885, 899, 918, 930, 947, 960, 966, 968, 997, 1038, 1048, 1055, 1055, 1063, 1064, 1092, 1101, 1136, 1160, 1172, 1184, 1203, 1234, 1258, 1268, 1292, 1297, 1307, 1320, 1340, 1350, 1360, 1368, 1371, 1383, 1390, 1393, 1398, 1418, 1424, 1433, 1450, 1470, 1478, 1487, 1488, 1490, 1494, 1495, 1508, 1511, 1568, 1594, 1627, 1710, 1788, 2941, 3010, 3016, 3023, 3037, 3041, 3048, 3064, 3072, 3080, 3085, 3092, 3116, 3138, 3142, 3255, 3277, 3294, 3566, 3632
Zero-point energy: 220.7 kcal/mol
Entropy at 298.15 K (vibrations below 60 cm^-1 counted as 60): 645.2 J/(mol K)
Rotational constants (GHz): 0.796, 0.076, 0.071

C1CC[C@H]2CSC[C@@H]2C1, C8H14S

Harmonic vibrations (cm^-1): 100, 151, 193, 296, 323, 328, 384, 453, 468, 524, 568, 738, 750, 779, 836, 864, 866, 912, 937, 950, 968, 1059, 1063, 1068, 1087, 1098, 1125, 1130, 1160, 1198, 1230, 1234, 1272, 1284, 1295, 1324, 1343, 1345, 1374, 1381, 1391, 1392, 1396, 1488, 1491, 1492, 1496, 1500, 1507, 2990, 3003, 3018, 3020, 3022, 3027, 3053, 3054, 3073, 3074, 3078, 3084, 3117, 3118
Zero-point energy: 130.6 kcal/mol
Entropy at 298.15 K (vibrations below 60 cm^-1 counted as 60): 365.7 J/(mol K)
Rotational constants (GHz): 2.891, 0.995, 0.783